**Tautomers, calculated (isolated molecules, 298.15 K, ±0.03 eV)**

tautomer A: tautomer B, ΔH (A to B) (eV), ΔG (A to B) (eV)
CCC(Br)C=C(O)O: CCC(Br)CC(=O)O, -1.018, -1.031
O=C(c1ccc([N+](=O)[O-])cc1)C(O)CO: O=CC(O)C(O)c1ccc([N+](=O)[O-])cc1, 0.115, 0.121
O=[N+]([O-])c1ccc(C(O)=C(O)CO)cc1: O=CC(O)C(O)c1ccc([N+](=O)[O-])cc1, -0.197, -0.194
O=[N+]([O-])c1ccc(C(O)C(O)=CO)cc1: O=CC(O)C(O)c1ccc([N+](=O)[O-])cc1, -0.286, -0.264
O=C(CO)C(O)c1ccc([N+](=O)[O-])cc1: O=CC(O)C(O)c1ccc([N+](=O)[O-])cc1, 0.072, 0.096
C=C(O)Oc1ccc(C(C)(C)C)o1: CC(=O)Oc1ccc(C(C)(C)C)o1, -1.055, -1.068